# Computed geometry and vibrations of NC(=O)[C@]1(NC(=O)N[C@]23CCCC[C@H]2CCSC3)C[C@H](F)CN1, C15H25FN4O2S (gas phase, Å, at the energy minimum)

Vibrational wavenumbers, cm⁻¹: 16, 23, 31, 47, 54, 75, 97, 124, 131, 149, 164, 188, 212, 238, 257, 262, 298, 304, 326, 328, 339, 347, 373, 381, 404, 410, 443, 459, 470, 476, 514, 539, 559, 585, 598, 614, 633, 649, 686, 708, 752, 769, 769, 786, 798, 805, 818, 837, 841, 863, 873, 888, 892, 916, 929, 956, 974, 986, 990, 1001, 1015, 1048, 1066, 1084, 1089, 1103, 1111, 1115, 1120, 1131, 1138, 1160, 1169, 1184, 1202, 1206, 1213, 1224, 1243, 1264, 1275, 1282, 1295, 1306, 1316, 1320, 1324, 1328, 1337, 1365, 1370, 1375, 1377, 1378, 1390, 1395, 1408, 1410, 1456, 1458, 1467, 1477, 1485, 1487, 1496, 1503, 1512, 1514, 1521, 1552, 1598, 1726, 1758, 3014, 3023, 3029, 3042, 3051, 3053, 3053, 3056, 3061, 3071, 3073, 3089, 3089, 3107, 3111, 3112, 3113, 3113, 3115, 3148, 3538, 3549, 3570, 3590, 3739
Zero-point energy: 11.197 eV
Entropy at 298.15 K (vibrations below 60 cm^-1 counted as 60): 640.4 J/(mol K)
Rotational constants (GHz): 0.437, 0.138, 0.118

48
C15H25FN4O2S
H -0.93 1.34 1.10
O 0.20 -0.79 0.79
H -1.04 -5.21 -3.33
H 1.35 3.91 -0.47
C -1.71 2.51 -0.48
F 0.07 -5.59 0.39
H -2.19 3.77 -2.17
C 0.57 3.08 2.66
H -1.52 -4.95 -1.66
H -1.92 1.61 -1.06
H 1.57 -2.69 0.16
C 1.83 1.69 1.00
C -1.39 3.64 -1.45
H -1.26 4.59 -0.93
C 1.21 2.99 -1.03
N -0.07 -1.47 -1.37
H -0.24 4.30 1.06
H -2.04 -2.43 -0.26
C 1.29 1.75 2.42
H 2.57 2.49 0.88
C -0.21 -2.88 -1.06
C -0.62 2.23 0.56
H 1.31 3.88 2.68
H 1.62 -4.12 -0.90
C 0.34 -4.30 0.84
H 2.17 2.71 -1.47
H 0.36 0.86 -1.87
C 0.74 1.87 -0.09
N -1.00 -4.68 -2.48
H 0.10 3.07 3.65
N -1.39 -3.20 -0.25
H 2.11 1.65 3.13
H 0.62 0.91 2.59
C 0.25 -0.54 -0.41
O 0.30 -3.07 -3.41
H -0.78 -2.72 1.74
H 0.97 -4.39 1.73
C -0.48 3.37 1.57
H 2.34 0.75 0.82
H -1.69 -4.25 1.55
S 0.09 3.30 -2.42
H -1.46 3.53 2.03
H 0.26 -1.32 -2.31
C 0.98 -3.50 -0.27
C -0.29 -3.55 -2.45
H -2.64 2.76 0.05
N 0.63 0.67 -0.91
C -0.97 -3.58 1.10